Conformers (calculated, isolated molecules, atoms numbered as in the SMILES, hydrogens last, machine-learned potential, ±0.1 kcal/mol):

**CC(=O)N[C@@H]1CC[C@@H]([C@H](O)c2ccncn2)[C@H](C(=O)OCN)C1**

conformer: shape, ΔE (kcal/mol)
- 1: C1-C2-N4-C5 176°; C2-N4-C5-C6 -79°; C7-C8-C9-O10 62°; C8-C9-O10-H35 -112°; C8-C9-C11-C12 -67°; N4 on C5 equatorial; C9 on C8 equatorial; C18 on C17 equatorial; hydrogen bond O10-H···N16 1.99 Å, 0.00
- 2: C1-C2-N4-C5 178°; C2-N4-C5-C6 -159°; C7-C8-C9-O10 59°; C8-C9-O10-H35 -113°; C8-C9-C11-C12 -67°; N4 on C5 equatorial; C9 on C8 equatorial; C18 on C17 equatorial; hydrogen bond O10-H···N16 2.00 Å, 1.02
- 3: C1-C2-N4-C5 -178°; C2-N4-C5-C6 -158°; C7-C8-C9-O10 68°; C8-C9-O10-H35 80°; C8-C9-C11-C12 122°; N4 on C5 equatorial; C9 on C8 equatorial; C18 on C17 equatorial, 2.48
- 4: C1-C2-N4-C5 179°; C2-N4-C5-C6 63°; C7-C8-C9-O10 -174°; C8-C9-O10-H35 39°; C8-C9-C11-C12 94°; N4 on C5 equatorial; C9 on C8 equatorial; C18 on C17 equatorial, 4.33
- 5: C1-C2-N4-C5 -180°; C2-N4-C5-C6 63°; C7-C8-C9-O10 -174°; C8-C9-O10-H35 34°; C8-C9-C11-C12 93°; N4 on C5 equatorial; C9 on C8 equatorial; C18 on C17 equatorial, 4.40

**CC(=O)N[C@@H]1CC[C@H](C)[C@@H]2CC[C@@H]21**

- 1: C1-C2-N4-C5 176°; C2-N4-C5-C6 -79°, 0.00
- 2: C1-C2-N4-C5 177°; C2-N4-C5-C6 -83°, 0.37
- 3: C1-C2-N4-C5 175°; C2-N4-C5-C6 -79°, 0.71
- 4: C1-C2-N4-C5 176°; C2-N4-C5-C6 -80°, 1.50
- 5: C1-C2-N4-C5 9°; C2-N4-C5-C6 -147°, 2.03

**CC(=O)N[C@@H]1CC[C@H](C)[C@H]2CC[C@@H]21**

- 1: C1-C2-N4-C5 -178°; C2-N4-C5-C6 -157°; N4 on C5 axial; C9 on C8 equatorial; C11 on C10 equatorial; C12 on C13 equatorial, 0.00
- 2: C1-C2-N4-C5 -178°; C2-N4-C5-C6 -84°; N4 on C5 axial; C9 on C8 equatorial; C11 on C10 equatorial; C12 on C13 equatorial, 0.15
- 3: C1-C2-N4-C5 13°; C2-N4-C5-C6 -159°; N4 on C5 axial; C9 on C8 equatorial; C11 on C10 equatorial; C12 on C13 equatorial, 1.72
- 4: C1-C2-N4-C5 -8°; C2-N4-C5-C6 -88°; N4 on C5 axial; C9 on C8 equatorial; C11 on C10 equatorial; C12 on C13 equatorial, 2.44

**CC(=O)N[C@@H]1CC[C@@H](/C=C/c2cnccn2)C1**

- 1: C1-C2-N4-C5 -175°; C2-N4-C5-C6 -76°; C7-C8-C9-C10 -120°; C9-C10-C11-C12 -180°, 0.00
- 2: C1-C2-N4-C5 178°; C2-N4-C5-C6 -166°; C7-C8-C9-C10 -2°; C9-C10-C11-C12 180°, 0.44
- 3: C1-C2-N4-C5 177°; C2-N4-C5-C6 -165°; C7-C8-C9-C10 -4°; C9-C10-C11-C12 180°, 0.47
- 4: C1-C2-N4-C5 -180°; C2-N4-C5-C6 65°; C7-C8-C9-C10 126°; C9-C10-C11-C12 179°, 0.50
- 5: C1-C2-N4-C5 178°; C2-N4-C5-C6 -170°; C7-C8-C9-C10 125°; C9-C10-C11-C12 180°, 0.55

**CC(=O)N[C@@H]1CC[C@@H](/C=C\c2cnccn2)C1**

- 1: C1-C2-N4-C5 -178°; C2-N4-C5-C6 -165°; C7-C8-C9-C10 -146°; C9-C10-C11-C12 168°, 0.00
- 2: C1-C2-N4-C5 179°; C2-N4-C5-C6 -86°; C7-C8-C9-C10 -93°; C9-C10-C11-C12 -167°, 0.16
- 3: C1-C2-N4-C5 179°; C2-N4-C5-C6 66°; C7-C8-C9-C10 -149°; C9-C10-C11-C12 159°, 0.23
- 4: C1-C2-N4-C5 -179°; C2-N4-C5-C6 -160°; C7-C8-C9-C10 -94°; C9-C10-C11-C12 -166°, 0.23
- 5: C1-C2-N4-C5 26°; C2-N4-C5-C6 -178°; C7-C8-C9-C10 -155°; C9-C10-C11-C12 167°, 0.56

**CC(=O)N[C@@H]1CC[C@H](/C=C/c2cnccn2)C1**

- 1: C1-C2-N4-C5 -177°; C2-N4-C5-C6 -161°; C7-C8-C9-C10 120°; C9-C10-C11-C12 178°, 0.00
- 2: C1-C2-N4-C5 -180°; C2-N4-C5-C6 -74°; C7-C8-C9-C10 122°; C9-C10-C11-C12 179°, 0.20
- 3: C1-C2-N4-C5 178°; C2-N4-C5-C6 57°; C7-C8-C9-C10 122°; C9-C10-C11-C12 179°, 0.20
- 4: C1-C2-N4-C5 -175°; C2-N4-C5-C6 -77°; C7-C8-C9-C10 121°; C9-C10-C11-C12 179°, 0.34
- 5: C1-C2-N4-C5 -178°; C2-N4-C5-C6 56°; C7-C8-C9-C10 122°; C9-C10-C11-C12 -7°, 0.80